Geometry and vibrations, computed (gas phase, Å, at the energy minimum)

OC[C@@H]1[C@@H]2CCC[C@@H]2CS[C@@H]1Oc1ccc2ccccc2c1, C19H22O2S

Frequencies (harmonic, cm-1): 25, 34, 51, 79, 93, 108, 121, 147, 156, 183, 200, 232, 253, 272, 283, 315, 330, 378, 390, 407, 423, 455, 478, 492, 517, 523, 539, 554, 613, 632, 651, 661, 710, 756, 766, 771, 778, 782, 786, 809, 822, 828, 851, 880, 882, 898, 909, 930, 948, 964, 966, 975, 978, 980, 989, 995, 1014, 1037, 1041, 1056, 1065, 1120, 1133, 1140, 1148, 1159, 1168, 1177, 1200, 1207, 1224, 1235, 1241, 1252, 1266, 1272, 1279, 1290, 1294, 1308, 1314, 1328, 1341, 1354, 1357, 1373, 1388, 1392, 1399, 1408, 1412, 1427, 1449, 1470, 1477, 1494, 1505, 1508, 1513, 1528, 1553, 1629, 1646, 1678, 2984, 3000, 3017, 3038, 3043, 3053, 3057, 3063, 3080, 3087, 3090, 3107, 3108, 3141, 3174, 3177, 3180, 3194, 3200, 3207, 3210, 3809
Zero-point energy: 980.0 kJ/mol
Entropy at 298.15 K (vibrations below 60 cm^-1 counted as 60): 583.6 J/(mol K)
Rotational constants (GHz): 0.586, 0.139, 0.132

44
OC[C@@H]1[C@@H]2CCC[C@@H]2CS[C@@H]1Oc1ccc2ccccc2c1
C -4.41 -2.34 2.41
H 3.65 -1.46 -1.61
H 3.90 3.61 -1.36
H 0.54 2.54 -0.05
C 1.96 -0.13 -1.57
H -6.41 -3.02 2.10
C -2.08 -1.52 2.60
C 2.72 1.11 -1.09
H -2.00 -0.96 -1.24
O 0.30 -0.38 0.15
H 2.17 2.55 -2.64
H 0.03 -1.01 -1.80
C -4.33 -1.94 -0.35
O 2.81 -1.66 0.20
C 0.47 -0.17 -1.25
C -5.46 -2.43 0.24
H 3.72 0.70 0.81
C -3.23 -1.84 1.83
H -6.33 -2.66 -0.36
C 2.64 -1.45 -1.18
C -0.95 -1.04 2.00
H 0.23 3.51 -1.48
H -2.11 -1.67 3.67
H -0.07 -0.79 2.58
H 2.08 -2.27 -1.64
C -3.18 -1.63 0.42
H 1.99 -0.10 -2.66
S -0.41 1.29 -1.86
C -0.91 -0.85 0.60
H 2.61 3.29 1.33
H 1.96 -1.48 0.61
H 4.27 3.01 0.88
C 0.65 2.57 -1.14
H -4.44 -2.49 3.48
C 2.10 2.44 -1.55
H 2.48 4.45 -0.74
H 3.71 1.05 -1.55
H -4.29 -1.78 -1.42
C 3.24 2.84 0.57
H 2.03 1.07 0.97
C -2.00 -1.13 -0.18
C 2.93 1.33 0.42
C 2.96 3.47 -0.81
C -5.51 -2.63 1.64

OC[C@@H]1[C@@H]2CCC[C@H]2CS[C@H]1Oc1ccc2ccccc2c1, C19H22O2S

Frequencies (harmonic, cm-1): 26, 33, 47, 67, 84, 95, 116, 125, 166, 180, 186, 206, 240, 256, 261, 304, 323, 330, 375, 401, 404, 413, 477, 499, 515, 525, 540, 570, 587, 629, 635, 645, 651, 729, 750, 755, 763, 772, 776, 785, 813, 822, 850, 874, 881, 902, 922, 927, 964, 964, 975, 977, 986, 993, 1021, 1032, 1040, 1053, 1074, 1078, 1085, 1105, 1135, 1139, 1146, 1158, 1167, 1170, 1194, 1203, 1235, 1240, 1241, 1250, 1267, 1275, 1281, 1290, 1299, 1303, 1325, 1330, 1331, 1340, 1352, 1368, 1376, 1387, 1398, 1400, 1414, 1428, 1462, 1472, 1477, 1494, 1501, 1506, 1520, 1524, 1552, 1628, 1646, 1678, 3007, 3022, 3028, 3034, 3041, 3045, 3049, 3066, 3077, 3087, 3090, 3099, 3104, 3117, 3171, 3175, 3177, 3191, 3202, 3205, 3211, 3862
Zero-point energy: 978.2 kJ/mol
Entropy at 298.15 K (vibrations below 60 cm^-1 counted as 60): 594.7 J/(mol K)
Rotational constants (GHz): 0.591, 0.130, 0.122

44
OC[C@@H]1[C@@H]2CCC[C@H]2CS[C@H]1Oc1ccc2ccccc2c1
C 1.11 2.11 -3.19
H 0.45 3.39 -5.47
H 1.37 -2.55 3.76
H -1.48 1.30 2.92
H -3.49 1.73 -5.80
C -1.53 2.65 -5.77
C -0.34 2.75 -5.10
C -0.39 -3.00 1.67
H 0.40 0.62 5.13
O -0.83 -3.72 0.52
H -1.73 -0.17 -1.83
C -1.14 1.18 -3.40
H -1.41 -4.43 0.81
C 1.07 -1.00 2.29
H -0.09 1.51 1.86
C 2.09 -0.62 4.44
C 1.91 -1.70 3.35
C 0.95 0.40 4.22
H 1.70 -0.25 1.80
H 3.06 -0.13 4.34
H 1.89 2.75 -3.57
H -3.14 0.45 -3.72
C -2.55 1.81 -5.26
C 0.27 0.56 -1.54
H -0.82 -1.59 -0.54
H 0.22 -3.65 2.31
C 1.29 1.40 -2.03
H -1.24 -2.64 2.24
C 0.06 -0.22 3.14
C -0.93 0.45 -2.20
C 0.46 -1.85 1.17
H -0.63 -0.93 3.61
C -0.34 -0.96 0.21
C -0.11 2.02 -3.90
C -2.36 1.09 -4.11
S -1.70 -0.07 1.02
H 2.06 -1.05 5.44
H 1.27 -2.27 0.58
H -1.69 3.20 -6.68
C -0.74 0.77 2.32
H 2.22 1.46 -1.48
O 0.60 -0.09 -0.38
H 1.35 1.35 3.85
H 2.86 -2.07 2.96

OC[C@H]1C[C@@H](B(O)O)C1, C5H11BO3

Frequencies (harmonic, cm-1): 46, 113, 138, 199, 205, 283, 332, 390, 451, 481, 517, 532, 585, 641, 726, 781, 802, 852, 903, 971, 985, 999, 1024, 1036, 1048, 1061, 1100, 1108, 1156, 1191, 1222, 1257, 1263, 1284, 1292, 1362, 1391, 1400, 1419, 1426, 1483, 1506, 1510, 3012, 3032, 3051, 3054, 3066, 3088, 3111, 3114, 3806, 3844, 3888
Zero-point energy: 445.8 kJ/mol
Entropy at 298.15 K (vibrations below 60 cm^-1 counted as 60): 391.6 J/(mol K)
Rotational constants (GHz): 2.327, 1.334, 1.178

20
OC[C@H]1C[C@@H](B(O)O)C1
H 0.01 0.12 -2.78
H 0.00 1.19 1.97
H -0.29 2.48 -0.06
H -1.36 1.21 -0.67
O -2.19 -0.76 0.81
B -0.94 -0.67 1.35
C -0.39 1.41 -0.21
H 1.50 1.51 -1.42
H -1.14 -1.02 -1.15
H 2.14 0.91 0.86
H 0.34 -1.58 2.50
C -0.05 0.58 1.06
C 0.51 -0.31 -1.91
C 0.85 0.80 -0.92
O -0.55 -1.69 2.18
C 1.35 0.28 0.44
O -0.26 -1.35 -1.34
H 1.43 -0.78 -2.25
H 1.68 -0.76 0.46
H -2.64 -1.56 1.09

OC[C@H]1C[C@H](B(O)O)C1, C5H11BO3

Frequencies (harmonic, cm-1): 25, 61, 108, 137, 198, 244, 262, 330, 415, 448, 492, 526, 586, 668, 699, 746, 831, 881, 921, 939, 987, 1013, 1020, 1030, 1054, 1064, 1109, 1125, 1154, 1201, 1249, 1262, 1268, 1274, 1287, 1364, 1393, 1416, 1422, 1430, 1484, 1506, 1518, 3005, 3044, 3050, 3052, 3060, 3084, 3112, 3124, 3843, 3847, 3892
Zero-point energy: 444.2 kJ/mol
Entropy at 298.15 K (vibrations below 60 cm^-1 counted as 60): 408.9 J/(mol K)
Rotational constants (GHz): 3.571, 0.786, 0.772

20
OC[C@H]1C[C@H](B(O)O)C1
H -0.13 -3.28 -1.27
C 0.32 0.11 1.02
H -1.82 -0.53 1.25
B -0.73 -2.08 0.11
C -1.05 0.44 -0.62
O -0.86 -3.14 0.97
O 2.23 2.37 -0.04
H 0.75 2.55 -1.49
C -1.00 -0.59 0.54
H 0.28 2.79 0.19
H 2.80 1.85 -0.62
O -0.30 -2.35 -1.15
H 0.12 0.87 1.77
C 0.45 0.74 -0.38
H 1.14 -0.52 1.37
H -1.33 0.07 -1.60
H 1.06 0.11 -1.03
H -1.16 -2.88 1.84
H -1.67 1.30 -0.36
C 0.89 2.18 -0.47